## Computed bond lengths and angles (isolated molecules, atoms numbered as in the SMILES, hydrogens last)

### C[S@](=O)[C@@](N)(C#N)CC(F)F

bond: length (Å)
- C1-S2: 1.795
- S2=O3: 1.482
- S2-C4: 1.891
- C4-N5: 1.444
- C4-C6: 1.461
- C6#N7: 1.157
- C4-C8: 1.524
- C8-C9: 1.509
- C9-F10: 1.359
- C9-F11: 1.357
- C1-H12: 1.089
- C1-H13: 1.087
- C1-H14: 1.087
- N5-H15: 1.016
- N5-H16: 1.012
- C8-H17: 1.092
- C8-H18: 1.088
- C9-H19: 1.086

angle: value (degrees)
- C1-S2-O3: 107.3
- C1-S2-C4: 100.0
- O3-S2-C4: 103.1
- S2-C4-N5: 106.3
- S2-C4-C6: 105.6
- S2-C4-C8: 109.4
- N5-C4-C6: 111.2
- N5-C4-C8: 110.0
- C6-C4-C8: 113.9
- C4-C6-N7: 173.8
- C4-C8-C9: 113.0
- C8-C9-F10: 108.4
- C8-C9-F11: 109.8
- F10-C9-F11: 107.2

### C[S@](=O)[C@](N)(C#N)C[SiH3]

bond: length (Å)
- C1-S2: 1.790
- S2=O3: 1.489
- S2-C4: 1.898
- C4-N5: 1.432
- C4-C6: 1.462
- C6#N7: 1.157
- C4-C8: 1.530
- C8-Si9: 1.897
- C1-H10: 1.088
- C1-H11: 1.089
- C1-H12: 1.087
- N5-H13: 1.011
- N5-H14: 1.017
- C8-H15: 1.092
- C8-H16: 1.092
- Si9-H17: 1.470
- Si9-H18: 1.478
- Si9-H19: 1.472

angle: value (degrees)
- C1-S2-O3: 106.4
- C1-S2-C4: 99.0
- O3-S2-C4: 100.7
- S2-C4-N5: 111.0
- S2-C4-C6: 107.5
- S2-C4-C8: 105.0
- N5-C4-C6: 111.0
- N5-C4-C8: 110.9
- C6-C4-C8: 111.2
- C4-C6-N7: 176.5
- C4-C8-Si9: 118.8

### C[S@](=O)[C@](N)(C#N)Cc1ccncc1

bond: length (Å)
- C1-S2: 1.792
- S2=O3: 1.486
- S2-C4: 1.902
- C4-N5: 1.434
- C4-C6: 1.459
- C6#N7: 1.157
- C4-C8: 1.539
- C8-C9: 1.502
- C9:C10: 1.392
- C10:C11: 1.389
- C11:N12: 1.335
- N12:C13: 1.335
- C13:C14: 1.390
- C14:C9: 1.392
- C1-H15: 1.088
- C1-H16: 1.087
- C1-H17: 1.088
- N5-H18: 1.018
- N5-H19: 1.011
- C8-H20: 1.091
- C8-H21: 1.089
- C10-H22: 1.082
- C11-H23: 1.082
- C13-H24: 1.082
- C14-H25: 1.081

angle: value (degrees)
- C1-S2-O3: 106.7
- C1-S2-C4: 97.9
- O3-S2-C4: 101.1
- S2-C4-N5: 111.0
- S2-C4-C6: 108.0
- S2-C4-C8: 105.4
- N5-C4-C6: 111.3
- N5-C4-C8: 108.5
- C6-C4-C8: 112.6
- C4-C6-N7: 177.2
- C4-C8-C9: 115.1
- C8-C9-C10: 121.1
- C8-C9-C14: 121.5
- C10-C9-C14: 117.4

### C[S@](=O)[C@@](N)(C#N)Cc1ccncc1

bond: length (Å)
- C1-S2: 1.795
- S2=O3: 1.480
- S2-C4: 1.889
- C4-N5: 1.439
- C4-C6: 1.461
- C6#N7: 1.157
- C4-C8: 1.540
- C8-C9: 1.504
- C9:C10: 1.393
- C10:C11: 1.390
- C11:N12: 1.335
- N12:C13: 1.335
- C13:C14: 1.390
- C14:C9: 1.393
- C1-H15: 1.089
- C1-H16: 1.088
- C1-H17: 1.087
- N5-H18: 1.010
- N5-H19: 1.012
- C8-H20: 1.090
- C8-H21: 1.089
- C10-H22: 1.082
- C11-H23: 1.082
- C13-H24: 1.082
- C14-H25: 1.082

angle: value (degrees)
- C1-S2-O3: 106.6
- C1-S2-C4: 98.3
- O3-S2-C4: 108.1
- S2-C4-N5: 111.0
- S2-C4-C6: 108.9
- S2-C4-C8: 106.0
- N5-C4-C6: 110.0
- N5-C4-C8: 111.8
- C6-C4-C8: 109.2
- C4-C6-N7: 177.3
- C4-C8-C9: 112.9
- C8-C9-C10: 121.3
- C8-C9-C14: 121.2
- C10-C9-C14: 117.4

### C[S@](=O)C[C@](N)(C#N)B(O)O

bond: length (Å)
- C1-S2: 1.791
- S2=O3: 1.497
- S2-C4: 1.807
- C4-C5: 1.541
- C5-N6: 1.465
- C5-C7: 1.479
- C7#N8: 1.158
- C5-B9: 1.623
- B9-O10: 1.362
- B9-O11: 1.337
- C1-H12: 1.087
- C1-H13: 1.088
- C1-H14: 1.088
- C4-H15: 1.093
- C4-H16: 1.090
- N6-H17: 1.012
- N6-H18: 1.011
- O10-H19: 0.960
- O11-H20: 0.980

angle: value (degrees)
- C1-S2-O3: 105.4
- C1-S2-C4: 95.5
- O3-S2-C4: 106.9
- S2-C4-C5: 115.4
- C4-C5-N6: 105.9
- C4-C5-C7: 109.2
- C4-C5-B9: 114.5
- N6-C5-C7: 111.6
- N6-C5-B9: 107.9
- C7-C5-B9: 107.7
- C5-C7-N8: 178.3
- C5-B9-O10: 113.7
- C5-B9-O11: 125.5
- O10-B9-O11: 120.8

### C[S@](=O)C[C@@](N)(C#N)Cc1ccccc1

bond: length (Å)
- C1-S2: 1.794
- S2=O3: 1.486
- S2-C4: 1.814
- C4-C5: 1.533
- C5-N6: 1.451
- C5-C7: 1.488
- C7#N8: 1.157
- C5-C9: 1.545
- C9-C10: 1.504
- C10:C11: 1.396
- C11:C12: 1.390
- C12:C13: 1.390
- C13:C14: 1.390
- C14:C15: 1.391
- C15:C10: 1.395
- C1-H16: 1.088
- C1-H17: 1.087
- C1-H18: 1.089
- C4-H19: 1.091
- C4-H20: 1.091
- N6-H21: 1.015
- N6-H22: 1.012
- C9-H23: 1.090
- C9-H24: 1.091
- C11-H25: 1.082
- C12-H26: 1.081
- C13-H27: 1.081
- C14-H28: 1.081
- C15-H29: 1.082

angle: value (degrees)
- C1-S2-O3: 106.7
- C1-S2-C4: 95.3
- O3-S2-C4: 106.9
- S2-C4-C5: 112.5
- C4-C5-N6: 108.6
- C4-C5-C7: 108.9
- C4-C5-C9: 108.4
- N6-C5-C7: 113.2
- N6-C5-C9: 109.3
- C7-C5-C9: 108.3
- C5-C7-N8: 179.3
- C5-C9-C10: 113.4
- C9-C10-C11: 120.7
- C9-C10-C15: 120.4